Computed geometry (isolated molecules, Å, at the energy minimum)

32
C13H10N4O4S
C 4.0007 1.2441 -1.1643
N 2.9232 0.7732 -1.7753
N 2.2087 -0.0551 0.3483
H -3.3576 -4.6289 1.3825
C 4.9876 1.9415 -1.9476
C -2.7089 -3.8964 0.9139
S 0.6091 -0.5610 -1.7183
C -3.0754 -2.5271 1.4223
C 4.1798 1.0833 0.2136
O 0.2925 0.2394 -2.8516
O 0.8707 -1.9607 -1.8551
N 3.2882 0.4350 0.9531
H -3.4287 0.0073 2.1057
C -0.5025 3.2488 -0.0102
N 5.8108 2.5160 -2.5228
C -2.3105 -1.3524 0.9074
O -3.9662 -2.3689 2.2321
H -1.5254 3.4926 -0.2945
H 5.0453 1.4756 0.7269
C -1.9468 1.0476 0.9550
O -0.1637 1.9344 -0.4344
H -0.9851 -2.4432 -0.4162
H -2.8206 -3.9452 -0.1692
H -0.3795 3.3526 1.0678
C -0.6062 -0.3572 -0.4684
C 2.0829 0.1489 -0.9562
H -2.2096 2.0154 1.3520
H 0.1863 3.9083 -0.5252
C -0.9179 0.9178 0.0219
H -1.6686 -4.1234 1.1469
C -2.6311 -0.0804 1.3815
C -1.2815 -1.4819 -0.0218

Structure: COc1ccc(C(C)=O)cc1S(=O)(=O)c1nncc(C#N)n1